## Computed conformers (gas phase, atoms numbered as in the SMILES, hydrogens last, from a machine-learned potential, ±0.4 kJ/mol)

### COC(=O)c1c[nH]c(-c2ccccc2)n1

conformer: shape, ΔE (kJ/mol)
1: C1-O2-C3-O4 0°; O2-C3-C5-C6 180°; N7-C8-C9-C10 0°, 0.0
2: C1-O2-C3-O4 0°; O2-C3-C5-C6 1°; N7-C8-C9-C10 -1°, 2.8
3: C1-O2-C3-O4 170°; O2-C3-C5-C6 170°; N7-C8-C9-C10 168°, 29.6

### CC(=O)N[C@H]1CN[C@H](P(C)C)CCN1

1: C1-C2-N4-C5 173°; C2-N4-C5-C6 172°; N7-C8-P9-C10 -47°, 0.0
2: C1-C2-N4-C5 176°; C2-N4-C5-C6 171°; N7-C8-P9-C10 178°, 3.0
3: C1-C2-N4-C5 -175°; C2-N4-C5-C6 95°; N7-C8-P9-C10 173°, 12.7
4: C1-C2-N4-C5 172°; C2-N4-C5-C6 77°; N7-C8-P9-C10 51°, 15.4
5: C1-C2-N4-C5 168°; C2-N4-C5-C6 71°; N7-C8-P9-C10 177°, 18.4

### NC(=O)/C(=C/CC(=O)O)C1CC1

1: H13-N1-C2-O3 7°; N1-C2-C4-C5 -175°; C4-C5-C6-C7 111°; C5-C6-C7-O8 -104°; C6-C7-O9-H18 -177°, 0.0
2: H13-N1-C2-O3 -169°; N1-C2-C4-C5 176°; C4-C5-C6-C7 -107°; C5-C6-C7-O8 23°; C6-C7-O9-H18 -177°, 1.5
3: H13-N1-C2-O3 -4°; N1-C2-C4-C5 169°; C4-C5-C6-C7 114°; C5-C6-C7-O8 -110°; C6-C7-O9-H18 -178°, 4.3
4: H13-N1-C2-O3 -175°; N1-C2-C4-C5 166°; C4-C5-C6-C7 97°; C5-C6-C7-O8 -99°; C6-C7-O9-H18 -177°, 4.6
5: H13-N1-C2-O3 7°; N1-C2-C4-C5 -35°; C4-C5-C6-C7 -121°; C5-C6-C7-O8 -3°; C6-C7-O9-H18 180°, 5.3